Calculated bonds broken and formed (gas phase, 298.15 K, bond dissociation enthalpies in kcal/mol, ±0.6 kcal/mol):

CN(C)CNC(=O)NCC1CC1 + hydrogen fluoride, F → O=C(NCF)NCC1CC1 + dimethylamine, CNC; broken C-N in CN(C)CNC(=O)NCC1CC1 78.0, F-H in hydrogen fluoride, F 136.3; formed C-F in O=C(NCF)NCC1CC1 110.6, N-H in dimethylamine, CNC 93.8; ΔH 214.3 - 204.4 = 9.9 kcal/mol

CN(C)CNC(=O)NCC=O + ammonia, N → CN(C)CNN + O=CCNC=O; broken N-C in CN(C)CNC(=O)NCC=O 96.7, N-H in ammonia, N 107.2; formed N-N in CN(C)CNN 66.0, C-H in O=CCNC=O 95.0; ΔH 203.9 - 161.0 = 42.9 kcal/mol

CN(C)CNC(=O)NCN(C)C + chloromethane, CCl → CNC(=O)NCN(C)C + CN(C)CCl; broken N-C in CN(C)CNC(=O)NCN(C)C 87.3, C-Cl in chloromethane, CCl 83.6; formed N-C in CNC(=O)NCN(C)C 88.9, C-Cl in CN(C)CCl 81.9; ΔH 170.9 - 170.8 = 0.1 kcal/mol

CN(C)CNC(=O)NC[N+](=O)[O-] + hydrogen chloride, Cl → CN(C)CNC(=O)NCCl + O=[NH+][O-]; broken C-N in CN(C)CNC(=O)NC[N+](=O)[O-] 57.9, Cl-H in hydrogen chloride, Cl 103.0; formed C-Cl in CN(C)CNC(=O)NCCl 79.2, N-H in O=[NH+][O-] 70.4; ΔH 160.9 - 149.6 = 11.3 kcal/mol